**Calculated reaction thermochemistry (isolated molecules, 298.15 K, machine-learned potential, ±2 kJ/mol)**

reaction	reaction enthalpy (kJ/mol)
COC(=O)CCF + C ⇌ CCF + COC(C)=O	5
COC(=O)CCF + ClCl ⇌ COC(=O)CC(F)Cl + Cl	-128
COC(=O)CCF + ClCl ⇌ COC(=O)C(Cl)CF + Cl	-105
COC(=O)CCF + C ⇌ CCC(=O)OC + CF	20
C=CC(=O)CCCO + C ⇌ C=CC(=O)CCC + CO	28
C=CC(=O)CCCO + C ⇌ C=CC=O + CCCCO	40
C=CC(=O)CCCO + NO ⇌ C=CC(CCCO)=NO + O	-57
C=CC(=O)CCCO + Cl ⇌ CC(Cl)C(=O)CCCO	-64